Isomers (calculated, isolated molecules, 298.15 K, machine-learned potential, ±0.01 eV)

**C8H8F2O2**

{"isomer": "CC#C/C(O)=C/C(=O)CC(F)F", "delta_h_relative_to_the_lowest_isomer_listed_ev": 0.000}
{"isomer": "CC#C/C(O)=C\\C(=O)CC(F)F", "delta_h_relative_to_the_lowest_isomer_listed_ev": 0.390}

**C9H12O5**

{"isomer": "CC(=O)O[C@@H]1CCC(=O)[C@H](C(=O)O)C1", "delta_h_relative_to_the_lowest_isomer_listed_ev": 0.000}
{"isomer": "CC(=O)O[C@@H]1CCC(=O)[C@@H](C(=O)O)C1", "delta_h_relative_to_the_lowest_isomer_listed_ev": 0.008}

**C6H10N2O3S**

{"isomer": "CC(=O)N/C=C\\C=N\\S(C)(=O)=O", "delta_h_relative_to_the_lowest_isomer_listed_ev": 0.000}
{"isomer": "CC(=O)N/C=C/C=N/S(C)(=O)=O", "delta_h_relative_to_the_lowest_isomer_listed_ev": 0.164}
{"isomer": "CC(=O)N/C=C/C=N\\S(C)(=O)=O", "delta_h_relative_to_the_lowest_isomer_listed_ev": 0.230}
{"isomer": "CC(=O)N/C=C\\C=N/S(C)(=O)=O", "delta_h_relative_to_the_lowest_isomer_listed_ev": 0.354}

**C6H12N2**

{"isomer": "C=CC[N@@]1C[C@@H]1CN", "delta_h_relative_to_the_lowest_isomer_listed_ev": 0.000}
{"isomer": "C=CC[N@@]1C[C@H]1CN", "delta_h_relative_to_the_lowest_isomer_listed_ev": 0.135}

**C11H13NO3S**

{"isomer": "CS(=O)(=O)[C@@H]1CC[C@H](c2ccncc2)C1=O", "delta_h_relative_to_the_lowest_isomer_listed_ev": 0.000}
{"isomer": "CS(=O)(=O)[C@@H]1CC[C@@H](c2ccncc2)C1=O", "delta_h_relative_to_the_lowest_isomer_listed_ev": 0.055}

**C6H6ClNO2**

{"isomer": "C=C/C=C(\\C(N)=O)C(=O)Cl", "delta_h_relative_to_the_lowest_isomer_listed_ev": 0.000}
{"isomer": "C=C/C=C(/C(N)=O)C(=O)Cl", "delta_h_relative_to_the_lowest_isomer_listed_ev": 0.084}

**C9H14O3**

{"isomer": "COC(=O)/C=C/C(=O)CC(C)C", "delta_h_relative_to_the_lowest_isomer_listed_ev": 0.000}
{"isomer": "COC(=O)/C=C\\C(=O)CC(C)C", "delta_h_relative_to_the_lowest_isomer_listed_ev": 0.135}

**C5H7NO5**

{"isomer": "O=C(O)[C@@H]1C[C@@H]([N+](=O)[O-])CO1", "delta_h_relative_to_the_lowest_isomer_listed_ev": 0.000}
{"isomer": "O=C(O)[C@@H]1C[C@H]([N+](=O)[O-])CO1", "delta_h_relative_to_the_lowest_isomer_listed_ev": 0.003}